# Enthalpies of homolysis (computed, gas phase, 298.15 K, ±3 kJ/mol)

## COC(=O)C1CCC(C#N)(NS(=O)(=O)c2cc(O)ncn2)C1

bond: radicals formed, enthalpy of homolysis (kJ/mol)
C-O: [CH3] + N#CC1(NS(=O)(=O)c2cc(O)ncn2)CCC(C([O])=O)C1, 372
C-O: C[O] + N#CC1(NS(=O)(=O)c2cc(O)ncn2)CCC([C]=O)C1, 423
C-C: CO[C]=O + N#CC1(NS(=O)(=O)c2cc(O)ncn2)C[CH]CC1, 377
C-C: COC(=O)C1CC[C](NS(=O)(=O)c2cc(O)ncn2)C1 + [C]#N, 463
C-N: COC(=O)C1CC[C](C#N)C1 + [NH]S(=O)(=O)c1cc(O)ncn1, 331
N-S: COC(=O)C1CCC([NH])(C#N)C1 + O=[S](=O)c1cc(O)ncn1, 320
C-S: COC(=O)C1CCC(C#N)(N[S](=O)=O)C1 + Oc1c[c]ncn1, 335
C-O: COC(=O)C1CCC(C#N)(NS(=O)(=O)c2c[c]ncn2)C1 + [OH], 490
C-H: [CH2]OC(=O)C1CCC(C#N)(NS(=O)(=O)c2cc(O)ncn2)C1 + [H], 417
C-H: COC(=O)[C]1CCC(C#N)(NS(=O)(=O)c2cc(O)ncn2)C1 + [H], 376
C-H: COC(=O)C1[CH]CC(C#N)(NS(=O)(=O)c2cc(O)ncn2)C1 + [H], 401
C-H: COC(=O)C1C[CH]C(C#N)(NS(=O)(=O)c2cc(O)ncn2)C1 + [H], 414
N-H: COC(=O)C1CCC(C#N)([N]S(=O)(=O)c2cc(O)ncn2)C1 + [H], 449
C-H: COC(=O)C1CCC(C#N)(NS(=O)(=O)c2[c]c(O)ncn2)C1 + [H], 494
O-H: COC(=O)C1CCC(C#N)(NS(=O)(=O)c2cc([O])ncn2)C1 + [H], 444
C-H: COC(=O)C1CCC(C#N)(NS(=O)(=O)c2cc(O)n[c]n2)C1 + [H], 460
C-H: COC(=O)C1[CH]C(C#N)(NS(=O)(=O)c2cc(O)ncn2)CC1 + [H], 413

## COC(=O)C1CCC(COc2onc3c2CCC3)C(N(C)C)C1

C-O: [CH3] + CN(C)C1CC(C([O])=O)CCC1COc1onc2c1CCC2, 366
C-O: C[O] + CN(C)C1CC([C]=O)CCC1COc1onc2c1CCC2, 419
C-C: CO[C]=O + CN(C)C1C[CH]CCC1COc1onc2c1CCC2, 387
C-C: COC(=O)C1CC[CH]C(N(C)C)C1 + [CH2]Oc1onc2c1CCC2, 377
C-O: [CH2]C1CCC(C(=O)OC)CC1N(C)C + [O]c1onc2c1CCC2, 236
C-O: COC(=O)C1CCC(C[O])C(N(C)C)C1 + [c]1onc2c1CCC2, 453
C-N: COC(=O)C1C[CH]C(COc2onc3c2CCC3)CC1 + C[N]C, 330
C-N: C[N]C1CC(C(=O)OC)CCC1COc1onc2c1CCC2 + [CH3], 332
C-H: [CH2]OC(=O)C1CCC(COc2onc3c2CCC3)C(N(C)C)C1 + [H], 415
C-H: COC(=O)[C]1CCC(COc2onc3c2CCC3)C(N(C)C)C1 + [H], 386
C-H: COC(=O)C1[CH]CC(COc2onc3c2CCC3)C(N(C)C)C1 + [H], 418
C-H: COC(=O)C1C[CH]C(COc2onc3c2CCC3)C(N(C)C)C1 + [H], 415
C-H: COC(=O)C1CC[C](COc2onc3c2CCC3)C(N(C)C)C1 + [H], 410
C-H: COC(=O)C1CCC([CH]Oc2onc3c2CCC3)C(N(C)C)C1 + [H], 417
C-H: COC(=O)C1CCC(COc2onc3c2[CH]CC3)C(N(C)C)C1 + [H], 373
C-H: COC(=O)C1CCC(COc2onc3c2C[CH]C3)C(N(C)C)C1 + [H], 410
C-H: COC(=O)C1CCC(COc2onc3c2CC[CH]3)C(N(C)C)C1 + [H], 380
C-H: COC(=O)C1CCC(COc2onc3c2CCC3)[C](N(C)C)C1 + [H], 389
C-H: [CH2]N(C)C1CC(C(=O)OC)CCC1COc1onc2c1CCC2 + [H], 384
C-H: COC(=O)C1[CH]C(N(C)C)C(COc2onc3c2CCC3)CC1 + [H], 418